Acidities of COC1CC(CO)CCC1=O (calculated, isolated molecules, 298.15 K, machine-learned potential, ±2 kJ/mol):

ion formed: atom; deprotonation enthalpy (kJ/mol)
- COC1CC(CO)C[CH-]C1=O: C; 1511
- CO[C-]1CC(CO)CCC1=O: C; 1514
- COC1CC(C[O-])CCC1=O: O; 1536